Computed electron affinities of radicals (isolated molecules, 298.15 K, ±2 kJ/mol):

| radical | anion | electron affinity (kJ/mol) |
| --- | --- | --- |
| N#C[C]1CC1 | N#C[C-]1CC1 | 166 |
| N#C[C]1CC1CO | N#C[C-]1CC1CO | 219 |
| N#CC1CC1C[O] | N#CC1CC1C[O-] | 244 |
| N#C[C]1CC1c1ccc(F)cc1 | N#C[C-]1CC1c1ccc(F)cc1 | 211 |
| N#C[CH]C1CC1 | N#C[CH-]C1CC1 | 130 |
| N#CCC1C[C]1C(=O)O | N#CCC1C[C-]1C(=O)O | 224 |
| N#CCC1CC1C([O])=O | N#CCC1CC1C(=O)[O-] | 372 |
| N#Cc1ccc(C2CC2C[O])cc1 | N#Cc1ccc(C2CC2C[O-])cc1 | 240 |
| [NH]C(=O)C1CC1 | [NH-]C(=O)C1CC1 | 266 |
| NC(=O)[C]1CC1 | NC(=O)[C-]1CC1 | 144 |
| [NH]C(=O)C1CC1C(=O)O | [NH-]C(=O)C1CC1C(=O)O | 366 |
| NC(=O)[C]1CC1C(=O)O | NC(=O)[C-]1CC1C(=O)O | 238 |
| NC(=O)C1C[C]1C(=O)O | NC(=O)C1C[C-]1C(=O)O | 232 |
| NC(=O)C1CC1C([O])=O | NC(=O)C1CC1C(=O)[O-] | 380 |
| [NH]C(=O)C1CC1C(F)(F)F | [NH-]C(=O)C1CC1C(F)(F)F | 315 |
| NC(=O)[C]1CC1C(F)(F)F | NC(=O)[C-]1CC1C(F)(F)F | 209 |
| NC1C[C]1C(=O)O | NC1C[C-]1C(=O)O | 186 |
| NC1CC1C([O])=O | NC1CC1C(=O)[O-] | 337 |